Conformers, calculated (gas phase, atoms numbered as in the SMILES, hydrogens last, ±0.4 kJ/mol)

NC(=O)CC(=O)SCCF:

conformer: shape, energy above the lowest (kJ/mol)
1: H11-N1-C2-O3 -171°; N1-C2-C4-C5 -43°; C2-C4-C5-O6 53°; C4-C5-S7-C8 -179°; C5-S7-C8-C9 -82°; hydrogen bond N1-H···O6 2.08 Å, 0.0
2: H11-N1-C2-O3 -171°; N1-C2-C4-C5 -42°; C2-C4-C5-O6 52°; C4-C5-S7-C8 -178°; C5-S7-C8-C9 81°; hydrogen bond N1-H···O6 2.07 Å, 0.2
3: H11-N1-C2-O3 -172°; N1-C2-C4-C5 -40°; C2-C4-C5-O6 49°; C4-C5-S7-C8 -177°; C5-S7-C8-C9 -83°; hydrogen bond N1-H···O6 2.06 Å, 0.6
4: H11-N1-C2-O3 -170°; N1-C2-C4-C5 -43°; C2-C4-C5-O6 53°; C4-C5-S7-C8 -178°; C5-S7-C8-C9 162°; hydrogen bond N1-H···O6 2.08 Å, 8.1

OC[C@@H]([SiH3])Cc1ccc(C(F)(F)F)cc1:

1: H16-O1-C2-C3 180°; O1-C2-C3-Si4 -59°; C2-C3-C5-C6 59°; C3-C5-C6-C7 -102°; C8-C9-C10-F11 89°, 0.0
2: H16-O1-C2-C3 -175°; O1-C2-C3-Si4 175°; C2-C3-C5-C6 -62°; C3-C5-C6-C7 88°; C8-C9-C10-F11 87°, 1.4
3: H16-O1-C2-C3 -175°; O1-C2-C3-Si4 175°; C2-C3-C5-C6 -63°; C3-C5-C6-C7 -91°; C8-C9-C10-F11 -136°, 1.4
4: H16-O1-C2-C3 179°; O1-C2-C3-Si4 175°; C2-C3-C5-C6 176°; C3-C5-C6-C7 104°; C8-C9-C10-F11 150°, 3.3
5: H16-O1-C2-C3 -71°; O1-C2-C3-Si4 175°; C2-C3-C5-C6 173°; C3-C5-C6-C7 -74°; C8-C9-C10-F11 42°, 4.7